# Bond lengths and angles (calculated, isolated molecules, atoms numbered as in the SMILES, hydrogens last)

## NC[C@@]12CC[C@@H]1N[C@H](/N=C\[C@H]1NCCc3[nH]cnc31)CC2

| bond | length (Å) |
| --- | --- |
| N1-C2 | 1.464 |
| C2-C3 | 1.515 |
| C3-C4 | 1.549 |
| C4-C5 | 1.547 |
| C5-C6 | 1.554 |
| C6-N7 | 1.445 |
| N7-C8 | 1.448 |
| C8-N9 | 1.473 |
| N9=C10 | 1.267 |
| C10-C11 | 1.517 |
| C11-N12 | 1.468 |
| N12-C13 | 1.459 |
| C13-C14 | 1.538 |
| C14-C15 | 1.486 |
| C15:N16 | 1.375 |
| N16:C17 | 1.362 |
| C17:N18 | 1.312 |
| N18:C19 | 1.379 |
| C8-C20 | 1.522 |
| C20-C21 | 1.526 |
| C6-C3 | 1.547 |
| C19-C11 | 1.503 |
| C21-C3 | 1.535 |
| C19:C15 | 1.364 |

| angle | value (degrees) |
| --- | --- |
| N1-C2-C3 | 111.3 |
| C2-C3-C4 | 115.9 |
| C2-C3-C6 | 115.7 |
| C2-C3-C21 | 113.7 |
| C4-C3-C6 | 87.3 |
| C4-C3-C21 | 111.0 |
| C6-C3-C21 | 110.5 |
| C3-C4-C5 | 88.9 |
| C4-C5-C6 | 87.2 |
| C5-C6-N7 | 125.6 |
| C5-C6-C3 | 88.7 |
| N7-C6-C3 | 116.8 |
| C6-N7-C8 | 117.3 |
| N7-C8-N9 | 111.8 |

## NC[C@@]12CC[C@H](/N=C/[C@@H]3NCCc4[nH]cnc43)N[C@H]1CC2

| bond | length (Å) |
| --- | --- |
| N1-C2 | 1.462 |
| C2-C3 | 1.536 |
| C3-C4 | 1.518 |
| C4-C5 | 1.544 |
| C5-C6 | 1.543 |
| C6-N7 | 1.465 |
| N7=C8 | 1.266 |
| C8-C9 | 1.506 |
| C9-N10 | 1.456 |
| N10-C11 | 1.453 |
| C11-C12 | 1.540 |
| C12-C13 | 1.485 |
| C13:N14 | 1.376 |
| N14:C15 | 1.364 |
| C15:N16 | 1.312 |
| N16:C17 | 1.379 |
| C6-N18 | 1.469 |
| N18-C19 | 1.448 |
| C19-C20 | 1.535 |
| C20-C21 | 1.565 |
| C19-C3 | 1.524 |
| C21-C3 | 1.557 |
| C17-C9 | 1.502 |
| C17:C13 | 1.362 |

| angle | value (degrees) |
| --- | --- |
| N1-C2-C3 | 114.6 |
| C2-C3-C4 | 111.7 |
| C2-C3-C19 | 113.8 |
| C2-C3-C21 | 108.3 |
| C4-C3-C19 | 107.0 |
| C4-C3-C21 | 127.6 |
| C19-C3-C21 | 85.7 |
| C3-C4-C5 | 106.3 |
| C4-C5-C6 | 116.4 |
| C5-C6-N7 | 109.0 |
| C5-C6-N18 | 112.9 |
| N7-C6-N18 | 110.1 |
| C6-N7-C8 | 116.8 |
| N7-C8-C9 | 121.8 |